**Calculated conformers of CC[C@@]1(N)SC[C@@](O)(OC(F)(F)F)[C@@H](C(F)F)[C@@]1(C)SCNC (gas phase, atoms numbered as in the SMILES, hydrogens last, from a machine-learned potential, ±0.4 kJ/mol)**

| conformer | shape | relative energy (kJ/mol) |
| --- | --- | --- |
| 1 | C1-C2-C3-N4 -49°; C2-C3-N4-H29 164°; C6-C7-O8-H33 -169°; C6-C7-O9-C10 -148°; C7-O9-C10-F11 -40°; C2 on C3 axial; N4 on C3 equatorial; O8 on C7 axial; O9 on C7 equatorial; C15 on C14 axial; C19 on C18 axial; S20 on C18 equatorial | 0.0 |
| 2 | C1-C2-C3-N4 60°; C2-C3-N4-H29 53°; C6-C7-O8-H33 -179°; C6-C7-O9-C10 -53°; C7-O9-C10-F11 71°; C2 on C3 equatorial; N4 on C3 axial; O8 on C7 equatorial; O9 on C7 axial; C15 on C14 equatorial; C19 on C18 equatorial; S20 on C18 axial | 1.3 |
| 3 | C1-C2-C3-N4 -49°; C2-C3-N4-H29 46°; C6-C7-O8-H33 -29°; C6-C7-O9-C10 -40°; C7-O9-C10-F11 -46°; C2 on C3 axial; N4 on C3 equatorial; O8 on C7 axial; O9 on C7 equatorial; C15 on C14 axial; C19 on C18 axial; S20 on C18 equatorial | 2.0 |
| 4 | C1-C2-C3-N4 -52°; C2-C3-N4-H29 82°; C6-C7-O8-H33 53°; C6-C7-O9-C10 -47°; C7-O9-C10-F11 -36° | 10.4 |
| 5 | C1-C2-C3-N4 -49°; C2-C3-N4-H29 43°; C6-C7-O8-H33 44°; C6-C7-O9-C10 -45°; C7-O9-C10-F11 -43°; C2 on C3 axial; N4 on C3 equatorial; O8 on C7 axial; O9 on C7 equatorial; C15 on C14 axial; C19 on C18 axial; S20 on C18 equatorial | 13.8 |